## Deprotonation enthalpies (computed, gas phase, 298.15 K, ±0.02 eV)

### CC(=O)Nc1cc(N)on1

| ion formed | atom | deprotonation enthalpy (eV) |
| --- | --- | --- |
| CC(=O)Nc1cc([NH-])on1 | N | 15.044 |
| CC(=O)[N-]c1cc(N)on1 | N | 15.060 |
| [CH2-]C(=O)Nc1cc(N)on1 | C | 15.833 |

### CC(=O)Nc1cc(S(C)(=O)=O)on1

| ion formed | atom | deprotonation enthalpy (eV) |
| --- | --- | --- |
| CC(=O)[N-]c1cc(S(C)(=O)=O)on1 | N | 14.490 |
| [CH2-]S(=O)(=O)c1cc(NC(C)=O)no1 | C | 15.223 |
| [CH2-]C(=O)Nc1cc(S(C)(=O)=O)on1 | C | 15.379 |

### CC(=O)Nc1cc(S)no1

| ion formed | atom | deprotonation enthalpy (eV) |
| --- | --- | --- |
| CC(=O)Nc1cc([S-])no1 | S | 14.378 |
| CC(=O)[N-]c1cc(S)no1 | N | 14.448 |
| [CH2-]C(=O)Nc1cc(S)no1 | C | 15.465 |

### CC(=O)Nc1cc([N+](=O)[O-])no1

| ion formed | atom | deprotonation enthalpy (eV) |
| --- | --- | --- |
| CC(=O)[N-]c1cc([N+](=O)[O-])no1 | N | 14.013 |
| [CH2-]C(=O)Nc1cc([N+](=O)[O-])no1 | C | 15.122 |